A distorted molecule: calculated positions (Å) and forces (eV/Å, ±0.009); atoms in the order of the SMILES, hydrogens last

COc1ccc(CO/C=C/c2ccco2)cc1

Energy above the relaxed shape: 6.232 eV

Positions:
C1 3.395 3.427 -1.031
O2 2.210 3.594 -0.520
C3 1.015 2.668 -0.962
C4 -0.228 2.883 -0.511
C5 -1.205 1.917 -0.684
C6 -0.890 0.717 -1.482
C7 -1.938 -0.268 -1.657
O8 -1.601 -1.505 -1.863
C9 -1.213 -2.136 -0.837
C10 -1.082 -1.529 0.575
C11 -0.896 -2.345 1.792
C12 -0.779 -2.032 3.043
C13 -0.516 -3.263 3.666
C14 -0.367 -4.232 2.814
O15 -0.501 -3.820 1.567
C16 0.467 0.590 -1.942
C17 1.447 1.489 -1.484
H18 3.720 2.505 -0.653
H19 3.978 4.188 -0.619
H20 3.338 3.271 -2.074
H21 -0.358 3.877 0.138
H22 -2.115 2.128 -0.269
H23 -2.834 -0.177 -1.073
H24 -2.289 0.068 -2.705
H25 -0.829 -3.159 -0.851
H26 -1.534 -0.537 0.745
H27 -0.869 -1.188 3.415
H28 -0.278 -3.479 4.824
H29 -0.225 -5.380 2.851
H30 0.611 -0.538 -2.528
H31 2.514 1.298 -1.893

Forces:
C1 1.465 -2.161 -0.950
O2 -8.996 0.494 1.517
C3 6.244 1.358 1.292
C4 -1.354 3.178 2.360
C5 2.855 -1.714 -2.443
C6 2.334 3.428 2.736
C7 -2.941 4.635 -4.263
O8 0.944 -3.435 -2.958
C9 2.279 -0.480 9.620
C10 -1.653 -2.209 -4.060
C11 1.256 -1.871 -6.264
C12 0.635 -7.115 -1.297
C13 1.344 -0.294 7.497
C14 0.636 -4.683 -1.462
O15 -1.795 4.005 -0.938
C16 -2.119 -3.719 -0.102
C17 1.257 -1.885 -3.602
H18 1.668 -1.617 0.516
H19 1.293 1.318 -0.149
H20 0.658 0.678 -1.624
H21 -0.078 -2.373 -1.590
H22 -2.346 -0.045 0.827
H23 -0.101 0.278 0.994
H24 -0.200 -0.477 1.179
H25 -0.403 0.352 -0.884
H26 0.614 -0.548 -0.014
H27 -0.914 7.570 3.475
H28 -0.883 0.841 -2.799
H29 -0.061 2.344 0.520
H30 0.286 3.617 1.696
H31 -1.925 0.533 1.174